Calculated bond dissociation enthalpy by substituent (gas phase, 298.15 K, ±0.5 kcal/mol)

{"substituent": "benzyl", "molecule": "CC(CCc1ccccc1)C[N+](=O)[O-]", "product": "[CH2]C(CCc1ccccc1)C[N+](=O)[O-] + [H]", "bond_dissociation_enthalpy_kcal_per_mol": 101.7}
{"substituent": "cyclopropyl", "molecule": "CC(CC1CC1)C[N+](=O)[O-]", "product": "[CH2]C(CC1CC1)C[N+](=O)[O-] + [H]", "bond_dissociation_enthalpy_kcal_per_mol": 102.1}
{"substituent": "H", "molecule": "CC(C)C[N+](=O)[O-]", "product": "[CH2]C(C)C[N+](=O)[O-] + [H]", "bond_dissociation_enthalpy_kcal_per_mol": 102.1}
{"substituent": "formyl", "molecule": "CC(CC=O)C[N+](=O)[O-]", "product": "[CH2]C(CC=O)C[N+](=O)[O-] + [H]", "bond_dissociation_enthalpy_kcal_per_mol": 102.2}
{"substituent": "carbamoyl", "molecule": "CC(CC(N)=O)C[N+](=O)[O-]", "product": "[CH2]C(CC(N)=O)C[N+](=O)[O-] + [H]", "bond_dissociation_enthalpy_kcal_per_mol": 102.3}
{"substituent": "methoxy", "molecule": "COCC(C)C[N+](=O)[O-]", "product": "[CH2]C(COC)C[N+](=O)[O-] + [H]", "bond_dissociation_enthalpy_kcal_per_mol": 102.3}
{"substituent": "vinyl", "molecule": "C=CCC(C)C[N+](=O)[O-]", "product": "[CH2]C(CC=C)C[N+](=O)[O-] + [H]", "bond_dissociation_enthalpy_kcal_per_mol": 102.3}
{"substituent": "methylthio", "molecule": "CSCC(C)C[N+](=O)[O-]", "product": "[CH2]C(CSC)C[N+](=O)[O-] + [H]", "bond_dissociation_enthalpy_kcal_per_mol": 102.4}
{"substituent": "fluoro", "molecule": "CC(CF)C[N+](=O)[O-]", "product": "[CH2]C(CF)C[N+](=O)[O-] + [H]", "bond_dissociation_enthalpy_kcal_per_mol": 102.4}
{"substituent": "chloro", "molecule": "CC(CCl)C[N+](=O)[O-]", "product": "[CH2]C(CCl)C[N+](=O)[O-] + [H]", "bond_dissociation_enthalpy_kcal_per_mol": 102.5}
{"substituent": "acetyl", "molecule": "CC(=O)CC(C)C[N+](=O)[O-]", "product": "[CH2]C(CC(C)=O)C[N+](=O)[O-] + [H]", "bond_dissociation_enthalpy_kcal_per_mol": 102.5}
{"substituent": "bromo", "molecule": "CC(CBr)C[N+](=O)[O-]", "product": "[CH2]C(CBr)C[N+](=O)[O-] + [H]", "bond_dissociation_enthalpy_kcal_per_mol": 102.6}

{"substituent": "formyl", "molecule": "CSN1CCC(C=O)CC1=O", "product": "CSN1[CH]CC(C=O)CC1=O + [H]", "bond_dissociation_enthalpy_kcal_per_mol": 91.5}
{"substituent": "isopropyl", "molecule": "CSN1CCC(C(C)C)CC1=O", "product": "CSN1[CH]CC(C(C)C)CC1=O + [H]", "bond_dissociation_enthalpy_kcal_per_mol": 92.1}
{"substituent": "H", "molecule": "CSN1CCCCC1=O", "product": "CSN1[CH]CCCC1=O + [H]", "bond_dissociation_enthalpy_kcal_per_mol": 92.2}
{"substituent": "methylthio", "molecule": "CSC1CCN(SC)C(=O)C1", "product": "CSC1C[CH]N(SC)C(=O)C1 + [H]", "bond_dissociation_enthalpy_kcal_per_mol": 92.2}
{"substituent": "amino", "molecule": "CSN1CCC(N)CC1=O", "product": "CSN1[CH]CC(N)CC1=O + [H]", "bond_dissociation_enthalpy_kcal_per_mol": 92.2}
{"substituent": "methoxycarbonyl", "molecule": "COC(=O)C1CCN(SC)C(=O)C1", "product": "COC(=O)C1C[CH]N(SC)C(=O)C1 + [H]", "bond_dissociation_enthalpy_kcal_per_mol": 92.2}
{"substituent": "acetyl", "molecule": "CSN1CCC(C(C)=O)CC1=O", "product": "CSN1[CH]CC(C(C)=O)CC1=O + [H]", "bond_dissociation_enthalpy_kcal_per_mol": 92.3}
{"substituent": "acetamido", "molecule": "CSN1CCC(NC(C)=O)CC1=O", "product": "CSN1[CH]CC(NC(C)=O)CC1=O + [H]", "bond_dissociation_enthalpy_kcal_per_mol": 92.3}
{"substituent": "nitro", "molecule": "CSN1CCC([N+](=O)[O-])CC1=O", "product": "CSN1[CH]CC([N+](=O)[O-])CC1=O + [H]", "bond_dissociation_enthalpy_kcal_per_mol": 92.3}
{"substituent": "trifluoromethyl", "molecule": "CSN1CCC(C(F)(F)F)CC1=O", "product": "CSN1[CH]CC(C(F)(F)F)CC1=O + [H]", "bond_dissociation_enthalpy_kcal_per_mol": 92.4}
{"substituent": "bromo", "molecule": "CSN1CCC(Br)CC1=O", "product": "CSN1[CH]CC(Br)CC1=O + [H]", "bond_dissociation_enthalpy_kcal_per_mol": 92.5}
{"substituent": "chloro", "molecule": "CSN1CCC(Cl)CC1=O", "product": "CSN1[CH]CC(Cl)CC1=O + [H]", "bond_dissociation_enthalpy_kcal_per_mol": 92.6}

{"substituent": "mercapto", "molecule": "CC(CS)OC(=O)CCCO", "product": "C[CH]CS + [O]C(=O)CCCO", "bond_dissociation_enthalpy_kcal_per_mol": 89.9}
{"substituent": "difluoromethyl", "molecule": "CC(CC(F)F)OC(=O)CCCO", "product": "C[CH]CC(F)F + [O]C(=O)CCCO", "bond_dissociation_enthalpy_kcal_per_mol": 90.5}
{"substituent": "methylthio", "molecule": "CSCC(C)OC(=O)CCCO", "product": "C[CH]CSC + [O]C(=O)CCCO", "bond_dissociation_enthalpy_kcal_per_mol": 91.3}
{"substituent": "H", "molecule": "CC(C)OC(=O)CCCO", "product": "C[CH]C + [O]C(=O)CCCO", "bond_dissociation_enthalpy_kcal_per_mol": 91.7}
{"substituent": "4-cyanophenyl", "molecule": "CC(Cc1ccc(C#N)cc1)OC(=O)CCCO", "product": "C[CH]Cc1ccc(C#N)cc1 + [O]C(=O)CCCO", "bond_dissociation_enthalpy_kcal_per_mol": 92.2}
{"substituent": "phenoxy", "molecule": "CC(COc1ccccc1)OC(=O)CCCO", "product": "C[CH]COc1ccccc1 + [O]C(=O)CCCO", "bond_dissociation_enthalpy_kcal_per_mol": 92.7}
{"substituent": "benzyl", "molecule": "CC(CCc1ccccc1)OC(=O)CCCO", "product": "C[CH]CCc1ccccc1 + [O]C(=O)CCCO", "bond_dissociation_enthalpy_kcal_per_mol": 93.6}